Bond strengths, calculated (gas phase, 298.15 K, ±2 kJ/mol)

O=C(O)c1c[nH]c(CO)n1:

bond: radicals formed | bond dissociation enthalpy (kJ/mol)
C-H: O=C(O)c1[c][nH]c(CO)n1 + [H] | 513
C-C: O=[C]O + OCc1n[c]c[nH]1 | 475
O-H: [O]C(=O)c1c[nH]c(CO)n1 + [H] | 465
C-O: O=[C]c1c[nH]c(CO)n1 + [OH] | 464
C-C: O=C(O)c1c[nH][c]n1 + [CH2]O | 450
O-H: [O]Cc1nc(C(=O)O)c[nH]1 + [H] | 442
N-H: O=C(O)C1=C[N]C(CO)=N1 + [H] | 410
C-H: O=C(O)c1c[nH]c([CH]O)n1 + [H] | 354
C-O: [CH2]c1nc(C(=O)O)c[nH]1 + [OH] | 346

O=CCC1CCC1:

C-H: O=CCC1[CH]CC1 + [H] | 420
C-H: O=CCC1C[CH]C1 + [H] | 419
C-H: O=CC[C]1CCC1 + [H] | 412
C-H: O=C[CH]C1CCC1 + [H] | 376
C-H: O=[C]CC1CCC1 + [H] | 373
C-C: [CH2]C=O + [CH]1CCC1 | 350
C-C: [CH]=O + [CH2]C1CCC1 | 347

Nc1nc(O)ns1:

C-O: Nc1n[c]ns1 + [OH] | 490
C-N: [NH2] + Oc1n[c]sn1 | 460
N-H: [NH]c1nc(O)ns1 + [H] | 387
O-H: Nc1nc([O])ns1 + [H] | 372

COC(=O)CC(O)CC1CC1:

C-H: COC(=O)CC(O)CC1[CH]C1 + [H] | 456
O-H: COC(=O)CC([O])CC1CC1 + [H] | 452
C-H: COC(=O)CC(O)C[C]1CC1 + [H] | 445
C-O: C[O] + O=[C]CC(O)CC1CC1 | 425
C-C: [CH2]C(O)CC(=O)OC + [CH]1CC1 | 417
C-H: [CH2]OC(=O)CC(O)CC1CC1 + [H] | 417
C-H: COC(=O)CC(O)[CH]C1CC1 + [H] | 412
C-O: COC(=O)C[CH]CC1CC1 + [OH] | 411
C-C: CO[C]=O + [CH2]C(O)CC1CC1 | 405
C-H: COC(=O)[CH]C(O)CC1CC1 + [H] | 404
C-H: COC(=O)C[C](O)CC1CC1 + [H] | 393
C-O: [CH3] + [O]C(=O)CC(O)CC1CC1 | 374
C-C: [CH2]C(=O)OC + O[CH]CC1CC1 | 356
C-C: COC(=O)C[CH]O + [CH2]C1CC1 | 351